## Bonds broken and formed, calculated (gas phase, 298.15 K, bond dissociation enthalpies in kcal/mol, machine-learned potential, ±0.5 kcal/mol)

C=CC(CF)OC(C)=N + hydrogen chloride (Cl) → C=CC(Cl)CF + CC(=N)O; broken C-O in C=CC(CF)OC(C)=N 65.5, Cl-H in hydrogen chloride (Cl) 103.0; formed C-Cl in C=CC(Cl)CF 69.8, O-H in CC(=N)O 100.8; ΔH 168.5 - 170.6 = -2.1 kcal/mol